Electron affinities of radicals (calculated, gas phase, 298.15 K, from a machine-learned potential, ±0.03 eV)

| radical | anion | electron affinity (eV) |
| --- | --- | --- |
| [CH2]C(=O)Nc1cc(C(F)(F)F)cc(Cl)n1 | [CH2-]C(=O)Nc1cc(C(F)(F)F)cc(Cl)n1 | 2.516 |
| CC(=O)[N]c1cc(C(F)(F)F)cc(Cl)n1 | CC(=O)[N-]c1cc(C(F)(F)F)cc(Cl)n1 | 3.462 |
| [CH2]C(=O)CCCCCO | [CH2-]C(=O)CCCCCO | 2.352 |
| CC(=O)[CH]CCCCO | CC(=O)[CH-]CCCCO | 2.281 |
| CC(=O)CCCCC[O] | CC(=O)CCCCC[O-] | 1.998 |
| Cc1c([N]O)cc2cnccc2c1CC12CCCC1CCS2 | Cc1c([N-]O)cc2cnccc2c1CC12CCCC1CCS2 | 1.960 |
| Cc1c(N[O])cc2cnccc2c1CC12CCCC1CCS2 | Cc1c(N[O-])cc2cnccc2c1CC12CCCC1CCS2 | 1.602 |